Calculated reaction energies (gas phase, 298.15 K, ±2 kJ/mol)

reaction                                                                       type                                  reaction enthalpy (kJ/mol)  Gibbs energy of reaction (kJ/mol)  log10 K
hydroxyacetylene (C#CO) + hydrogen ([H][H]) -> vinyl alcohol (C=CO)            hydrogenation of the C#C bond to C=C  -217                        -180                               31.6
O=C([SiH3])C=CCO + bromine (BrBr) -> O=C([SiH3])C(Br)C(Br)CO                   addition of bromine to the C=C bond   -114                        -63                                11.0
O=C([SiH3])C=CCO + hydrogen ([H][H]) -> OCC=CC(O)[SiH3]                        hydrogenation of the C=O bond         -69                         -31                                5.5
CC#CC1OC1C#N + hydrogen ([H][H]) -> CC=CC1OC1C#N                               hydrogenation of the C#C bond to C=C  -175                        -135                               23.6
CC#CC1OC1C#N + chlorine (ClCl) -> CC#CC1(Cl)OC1C#N + hydrogen chloride (Cl)    chlorination of a saturated carbon    -113                        -110                               19.3
CCCC=NCBr + ammonia (N) -> CCCC=NCN + hydrogen bromide (Br)                    exchange of bromine for amino         5                           7                                  -1.3
CCCC=NCBr + hydrogen chloride (Cl) -> CCCC=NCCl + hydrogen bromide (Br)        exchange of bromine for chlorine      9                           8                                  -1.4
OCC1CCN(O)C1 -> C=C1CCN(O)C1 + water (O)                                       loss of water                         37                          -12                                2.1
OCC1CCN(O)C1 -> O=CC1CCN(O)C1 + hydrogen ([H][H])                              loss of hydrogen from the alcohol     76                          36                                 -6.4
C1COC(C2CO2)=N1 + water (O) -> OCC(O)C1=NCCO1                                  opening of the epoxide with water     -105                        -59                                10.3
C1COC(C2CO2)=N1 + chlorine (ClCl) -> ClC1OC1C1=NCCO1 + hydrogen chloride (Cl)  chlorination of a saturated carbon    -121                        -121                               21.1
ON1CC1C(F)F + methane (C) -> CC1CN1O + FCF                                     exchange of groups with methane       25                          18                                 -3.2
ON1CC1C(F)F + chlorine (ClCl) -> ON1CC1(Cl)C(F)F + hydrogen chloride (Cl)      chlorination of a saturated carbon    -105                        -100                               17.5
FC(F)CS + chlorine (ClCl) -> FC(F)(Cl)CS + hydrogen chloride (Cl)              chlorination of a saturated carbon    -120                        -117                               20.6
FC(F)CS + methane (C) -> CC(F)F + methanethiol (CS)                            exchange of groups with methane       7                           -1                                 0.2